Proton affinities of N#Cc1ccc(-n2ccc(=O)cc2)cc1 (calculated, gas phase, 298.15 K, ±3 kJ/mol)

{"ion_formed": "[NH+]#Cc1ccc(-n2ccc(=O)cc2)cc1", "atom": "N", "proton_affinity_kj_per_mol": 803}